Conformers of CN(C)[C@H]1CCCC[C@@]1(COc1cc[nH]c1)[P@](C)CS(C)(=O)=O (calculated, isolated molecules, atoms numbered as in the SMILES, hydrogens last, ±0.1 kcal/mol):

conformer: shape, relative energy (kcal/mol)
1: C1-N2-C4-C5 87°; C8-C9-C10-O11 175°; C9-C10-O11-C12 172°; C10-O11-C12-C13 -166°; C8-C9-P17-C18 34°; N2 on C4 axial; C10 on C9 axial; P17 on C9 equatorial, 0.00
2: C1-N2-C4-C5 87°; C8-C9-C10-O11 -83°; C9-C10-O11-C12 -180°; C10-O11-C12-C13 179°; C8-C9-P17-C18 33°; N2 on C4 axial; C10 on C9 axial; P17 on C9 equatorial, 1.23
3: C1-N2-C4-C5 -39°; C8-C9-C10-O11 44°; C9-C10-O11-C12 172°; C10-O11-C12-C13 23°; C8-C9-P17-C18 27°; N2 on C4 axial; C10 on C9 axial; P17 on C9 equatorial, 2.41
4: C1-N2-C4-C5 78°; C8-C9-C10-O11 -73°; C9-C10-O11-C12 116°; C10-O11-C12-C13 175°; C8-C9-P17-C18 -74°; N2 on C4 axial; C10 on C9 axial; P17 on C9 equatorial, 2.80
5: C1-N2-C4-C5 64°; C8-C9-C10-O11 -169°; C9-C10-O11-C12 -166°; C10-O11-C12-C13 -49°; C8-C9-P17-C18 -45°; N2 on C4 axial; C10 on C9 axial; P17 on C9 equatorial, 2.85